# Electron affinities of radicals (computed, gas phase, 298.15 K, ±0.02 eV)

radical	anion	electron affinity (eV)
[CH2]C(=O)OC(CO)NC(=O)c1ccccc1	[CH2-]C(=O)OC(CO)NC(=O)c1ccccc1	2.593
CC(=O)OC(C[O])NC(=O)c1ccccc1	CC(=O)OC(C[O-])NC(=O)c1ccccc1	2.708
CC(=O)OC(CO)[N]C(=O)c1ccccc1	CC(=O)OC(CO)[N-]C(=O)c1ccccc1	3.554
O=C([CH]CC(=O)C(F)(F)F)c1cccs1	O=C([CH-]CC(=O)C(F)(F)F)c1cccs1	2.638
O=C(C[CH]C(=O)C(F)(F)F)c1cccs1	O=C(C[CH-]C(=O)C(F)(F)F)c1cccs1	2.911
C=Cc1cccc2c1[N]C(Cc1ccccc1)=C2	C=Cc1cccc2cc(Cc3ccccc3)[n-]c12	2.616
[NH]N1C(=O)CC(=O)NC1=O	[NH-]N1C(=O)CC(=O)NC1=O	1.727
NN1C(=O)[CH]C(=O)NC1=O	Nn1c(=O)[cH-]c(=O)[nH]c1=O	3.490
NN1C(=O)CC(=O)[N]C1=O	NN1C(=O)CC(=O)[N-]C1=O	4.163
C=CC([CH]C#N)CC(C=C)c1ccc(C)cc1	C=CC([CH-]C#N)CC(C=C)c1ccc(C)cc1	1.739
FC1COCC2[N]CNCC12	FC1COCC2[N-]CNCC12	1.455
FC1COCC2NC[N]CC12	FC1COCC2NC[N-]CC12	1.367
[O]CCC=C(c1ccc(C(F)(F)F)cc1)C1CC1	[O-]CCC=C(c1ccc(C(F)(F)F)cc1)C1CC1	2.480
CN([CH]C(N)=O)C(=O)CC#N	CN([CH-]C(N)=O)C(=O)CC#N	2.270
CN(CC([NH])=O)C(=O)CC#N	CN(CC([NH-])=O)C(=O)CC#N	3.718
CN(CC(N)=O)C(=O)[CH]C#N	CN(CC(N)=O)C(=O)[CH-]C#N	3.053